**Vibrations of CS(=O)(=O)CCCCC=O, C6H12O3S, calculated (gas phase, harmonic)**

Frequencies (harmonic, cm-1): 27, 92, 122, 155, 176, 186, 212, 220, 285, 304, 328, 359, 432, 503, 522, 651, 692, 712, 780, 806, 861, 897, 942, 974, 985, 1013, 1040, 1097, 1122, 1176, 1190, 1211, 1276, 1289, 1340, 1354, 1360, 1386, 1391, 1409, 1424, 1454, 1460, 1465, 1468, 1489, 1498, 1771, 2963, 3020, 3046, 3047, 3059, 3071, 3087, 3093, 3098, 3137, 3168, 3172
Zero-point energy: 114.2 kcal/mol
Entropy at 298.15 K (vibrations below 60 cm^-1 counted as 60): 433.8 J/(mol K)
Rotational constants (GHz): 1.814, 0.893, 0.754